A molecule relaxed and distorted, computed positions (Å). Atoms in the order of the SMILES, hydrogens last

CC(=O)N[C@@H](O)/C=C\C(=O)CN

8096 meV higher:
24
positions
C -3.571 -0.556 0.339
C -2.522 0.724 -0.312
O -2.570 1.922 -0.100
N -1.395 0.049 -1.053
C -0.320 1.153 -1.409
O -1.046 1.937 -2.135
C 0.200 1.465 -0.042
C 1.248 0.934 0.600
C 1.659 -0.584 0.188
O 1.147 -1.261 -0.476
C 3.024 -1.030 1.062
N 3.372 -2.391 1.013
H -3.418 -1.403 -0.063
H -4.559 -0.118 -0.333
H -3.663 -0.248 1.356
H -1.333 -0.863 -1.029
H 0.279 0.461 -2.038
H -1.695 2.473 -1.383
H 0.244 2.680 0.128
H 1.730 1.340 1.396
H 3.754 -0.350 0.895
H 2.428 -0.812 2.332
H 3.439 -2.360 0.080
H 2.364 -2.814 1.040

Relaxed:
24
positions
C -3.489 -0.414 0.170
C -2.492 0.598 -0.324
O -2.673 1.805 -0.188
N -1.395 0.112 -0.944
C -0.328 1.012 -1.360
O -0.810 2.030 -2.182
C 0.402 1.577 -0.161
C 1.284 0.910 0.596
C 1.665 -0.502 0.385
O 1.068 -1.251 -0.369
C 2.868 -0.984 1.179
N 3.246 -2.364 0.985
H -3.185 -1.439 -0.029
H -4.446 -0.221 -0.310
H -3.620 -0.274 1.241
H -1.170 -0.865 -0.898
H 0.361 0.418 -1.954
H -1.538 2.436 -1.688
H 0.192 2.616 0.060
H 1.781 1.428 1.408
H 3.711 -0.332 0.933
H 2.659 -0.803 2.236
H 3.443 -2.527 0.006
H 2.461 -2.964 1.203